**Conformers, computed (gas phase, atoms numbered as in the SMILES, hydrogens last, ±0.1 kcal/mol)**

**C=C[C@@H](N(C)C)[Si@@](C)(COC)[C@]1(C)c2nsnc2C[C@H]1OC**

conformer: shape | energy above the lowest (kcal/mol)
1: C1-C2-C3-N4 -20°; C2-C3-N4-C5 167°; C2-C3-Si7-C8 59°; C3-Si7-C9-O10 -151°; Si7-C9-O10-C11 -175° | 0.00
2: C1-C2-C3-N4 122°; C2-C3-N4-C5 51°; C2-C3-Si7-C8 -79°; C3-Si7-C9-O10 164°; Si7-C9-O10-C11 -177° | 0.27
3: C1-C2-C3-N4 116°; C2-C3-N4-C5 -71°; C2-C3-Si7-C8 -148°; C3-Si7-C9-O10 -63°; Si7-C9-O10-C11 -180° | 0.57
4: C1-C2-C3-N4 105°; C2-C3-N4-C5 -79°; C2-C3-Si7-C8 168°; C3-Si7-C9-O10 168°; Si7-C9-O10-C11 -175° | 0.98

**C=C[C@@H](N(C)C)[Si@](C)(COC)[C@@]1(C)c2nsnc2C[C@@H]1OC**

1: C1-C2-C3-N4 124°; C2-C3-N4-C5 -75°; C2-C3-Si7-C8 62°; C3-Si7-C9-O10 165°; Si7-C9-O10-C11 172° | 0.00
2: C1-C2-C3-N4 120°; C2-C3-N4-C5 42°; C2-C3-Si7-C8 -87°; C3-Si7-C9-O10 -44°; Si7-C9-O10-C11 -175° | 0.05
3: C1-C2-C3-N4 125°; C2-C3-N4-C5 179°; C2-C3-Si7-C8 -79°; C3-Si7-C9-O10 109°; Si7-C9-O10-C11 -177° | 1.82
4: C1-C2-C3-N4 115°; C2-C3-N4-C5 -73°; C2-C3-Si7-C8 48°; C3-Si7-C9-O10 52°; Si7-C9-O10-C11 176° | 2.06
5: C1-C2-C3-N4 121°; C2-C3-N4-C5 66°; C2-C3-Si7-C8 -33°; C3-Si7-C9-O10 109°; Si7-C9-O10-C11 90° | 3.47

**C=C[C@@](N)(Cl)[C@@](CF)(Sc1n[nH]nc1CC)C(F)F**

1: C1-C2-C3-N4 -119°; C2-C3-N4-H23 177°; C2-C3-C6-C7 -47°; C3-C6-C7-F8 -161°; C3-C6-S9-C10 -151° | 0.00
2: C1-C2-C3-N4 17°; C2-C3-N4-H23 -179°; C2-C3-C6-C7 -162°; C3-C6-C7-F8 -47°; C3-C6-S9-C10 -166° | 0.27
3: C1-C2-C3-N4 13°; C2-C3-N4-H23 -175°; C2-C3-C6-C7 -171°; C3-C6-C7-F8 -63°; C3-C6-S9-C10 150° | 2.05
4: C1-C2-C3-N4 -121°; C2-C3-N4-H23 180°; C2-C3-C6-C7 68°; C3-C6-C7-F8 -174°; C3-C6-S9-C10 -101° | 2.05
5: C1-C2-C3-N4 -125°; C2-C3-N4-H23 178°; C2-C3-C6-C7 -45°; C3-C6-C7-F8 -61°; C3-C6-S9-C10 79° | 3.65

**C=C[C@@](N)(Cl)[C@](CF)(Sc1n[nH]nc1CC)C(F)F**

1: C1-C2-C3-N4 6°; C2-C3-N4-H23 60°; C2-C3-C6-C7 -154°; C3-C6-C7-F8 -51°; C3-C6-S9-C10 -53° | 0.00
2: C1-C2-C3-N4 3°; C2-C3-N4-H23 50°; C2-C3-C6-C7 160°; C3-C6-C7-F8 55°; C3-C6-S9-C10 54° | 0.69
3: C1-C2-C3-N4 11°; C2-C3-N4-H23 57°; C2-C3-C6-C7 52°; C3-C6-C7-F8 163°; C3-C6-S9-C10 158° | 0.78
4: C1-C2-C3-N4 -120°; C2-C3-N4-H23 51°; C2-C3-C6-C7 69°; C3-C6-C7-F8 -61°; C3-C6-S9-C10 143° | 0.89
5: C1-C2-C3-N4 18°; C2-C3-N4-H23 54°; C2-C3-C6-C7 74°; C3-C6-C7-F8 -177°; C3-C6-S9-C10 76° | 2.66

**C=C[C@@](N)(N(C)C)n1ncnn1**

1: C1-C2-C3-N4 -24°; C2-C3-N4-H16 -176°; C2-C3-N5-C6 63°; C2-C3-N8-N9 167° | 0.00
2: C1-C2-C3-N4 112°; C2-C3-N4-H16 57°; C2-C3-N5-C6 44°; C2-C3-N8-N9 86° | 0.42
3: C1-C2-C3-N4 108°; C2-C3-N4-H16 -63°; C2-C3-N5-C6 178°; C2-C3-N8-N9 -84° | 0.54
4: C1-C2-C3-N4 -10°; C2-C3-N4-H16 -55°; C2-C3-N5-C6 175°; C2-C3-N8-N9 -54° | 0.64
5: C1-C2-C3-N4 99°; C2-C3-N4-H16 -164°; C2-C3-N5-C6 -170°; C2-C3-N8-N9 141° | 1.46

**C=C/C(N)=C(/C(N)(F)F)[C@@]12CO[C@]1(O)CC[C@@H](O)[C@H]2O[C@@H](C)OC**

1: C1-C2-C3-N4 -16°; C2-C3-N4-H28 -27°; C3-C5-C6-N7 78°; C5-C6-N7-H30 -40°; C3-C5-C10-C11 -141° | 0.00
2: C1-C2-C3-N4 21°; C2-C3-N4-H28 171°; C3-C5-C6-N7 178°; C5-C6-N7-H30 -177°; C3-C5-C10-C11 41°; hydrogen bond N7-H···O18 1.90 Å; hydrogen bond O14-H···N7 2.05 Å | 0.17
3: C1-C2-C3-N4 26°; C2-C3-N4-H28 -16°; C3-C5-C6-N7 -64°; C5-C6-N7-H30 -58°; C3-C5-C10-C11 39°; hydrogen bond N4-H···N7 2.23 Å; hydrogen bond N7-H···O14 2.21 Å; hydrogen bond O18-H···O23 1.88 Å | 1.11
4: C1-C2-C3-N4 16°; C2-C3-N4-H28 147°; C3-C5-C6-N7 -69°; C5-C6-N7-H30 51°; C3-C5-C10-C11 39°; hydrogen bond N7-H···O14 2.20 Å | 1.70
5: C1-C2-C3-N4 -119°; C2-C3-N4-H28 -7°; C3-C5-C6-N7 60°; C5-C6-N7-H30 69°; C3-C5-C10-C11 29°; hydrogen bond N7-H···O23 1.99 Å | 4.59